Conformers, computed (isolated molecules, atoms numbered as in the SMILES, hydrogens last, ±0.004 eV)

FC(F)NC(=S)NOC(F)(F)F:

conformer	shape	relative energy (eV)
1	F1-C2-N4-C5 -146°; C2-N4-C5-S6 1°; N4-C5-N7-O8 -28°; C5-N7-O8-C9 127°; N7-O8-C9-F10 178°	0.000
2	F1-C2-N4-C5 -144°; C2-N4-C5-S6 -1°; N4-C5-N7-O8 -25°; C5-N7-O8-C9 -88°; N7-O8-C9-F10 -179°	0.097
3	F1-C2-N4-C5 -112°; C2-N4-C5-S6 -157°; N4-C5-N7-O8 45°; C5-N7-O8-C9 -154°; N7-O8-C9-F10 -177°	0.214
4	F1-C2-N4-C5 -60°; C2-N4-C5-S6 1°; N4-C5-N7-O8 29°; C5-N7-O8-C9 -129°; N7-O8-C9-F10 -179°	0.218
5	F1-C2-N4-C5 -156°; C2-N4-C5-S6 4°; N4-C5-N7-O8 -169°; C5-N7-O8-C9 -118°; N7-O8-C9-F10 178°	0.236

O=Cc1cnc(N(O)/C=N\O)cc1[C@H](CO)C(=O)O:

conformer	shape	relative energy (eV)
1	O1-C2-C3-C4 178°; N5-C6-N7-O8 168°; C6-N7-O8-H22 153°; C6-N7-C9-N10 -171°; C9-N10-O11-H24 -179°; hydrogen bond O8-H···O11 1.84 Å	0.000
2	O1-C2-C3-C4 179°; N5-C6-N7-O8 -168°; C6-N7-O8-H22 -152°; C6-N7-C9-N10 171°; C9-N10-O11-H24 179°; hydrogen bond O8-H···O11 1.86 Å	0.028
3	O1-C2-C3-C4 -175°; N5-C6-N7-O8 14°; C6-N7-O8-H22 -10°; C6-N7-C9-N10 71°; C9-N10-O11-H24 -178°; hydrogen bond O8-H···N5 1.85 Å; hydrogen bond O16-H···O18 2.12 Å	0.038
4	O1-C2-C3-C4 -172°; N5-C6-N7-O8 168°; C6-N7-O8-H22 149°; C6-N7-C9-N10 -169°; C9-N10-O11-H24 -180°; hydrogen bond O8-H···O11 1.88 Å	0.039
5	O1-C2-C3-C4 176°; N5-C6-N7-O8 -16°; C6-N7-O8-H22 12°; C6-N7-C9-N10 -66°; C9-N10-O11-H24 -174°; hydrogen bond O8-H···N5 1.86 Å	0.115

C1CN[C@H]2CCSCC[C@H]2C1:

conformer	shape	relative energy (eV)
1	C5 on C4 axial; C9 on C10 equatorial	0.000
2	C5 on C4 equatorial; C9 on C10 axial	0.010
3	C5 on C4 axial; C9 on C10 equatorial	0.051
4	C5 on C4 equatorial; C9 on C10 axial	0.086
5	differs in other angles	0.198